Heats of reaction (calculated, isolated molecules, 298.15 K, from a machine-learned potential, ±0.8 kcal/mol)

| reaction | type | heat of reaction (kcal/mol) |
| --- | --- | --- |
| COC(=O)c1n[nH]c(NC(=O)c2cc(CCO)cnc2Cl)c1OC + chlorine (ClCl) = COc1c(C(=O)OCCl)n[nH]c1NC(=O)c1cc(CCO)cnc1Cl + hydrogen chloride (Cl) | chlorination of a saturated carbon | -26.0 |
| CCC1CCCC(C#N)C(NO)SC1 + hydrogen peroxide (OO) = CCC1CCCC(C#N)C(NO)S(=O)C1 + water (O) | oxidation of the sulfur atom with hydrogen peroxide | -48.5 |
| CS(=O)(=O)CC=CC(=O)O + 1,3-butadiene (C=CC=C) = CS(=O)(=O)CC1CC=CCC1C(=O)O | Diels-Alder reaction with 1,3-butadiene | -39.3 |
| N#CCc1[nH]nc(C(F)(F)F)c1Cl + methane (C) = acetonitrile (CC#N) + Cc1[nH]nc(C(F)(F)F)c1Cl | exchange of groups with methane | -2.3 |